Calculated acidities (isolated molecules, 298.15 K, from a machine-learned potential, ±2 kJ/mol):

O=CC1COOC1

| ion formed | atom | deprotonation enthalpy (kJ/mol) |
| --- | --- | --- |
| O=C[C-]1COOC1 | C | 1483.0 |

CSc1cccc(C(=O)OCS(C)(=O)=O)c1

| ion formed | atom | deprotonation enthalpy (kJ/mol) |
| --- | --- | --- |
| [CH2-]S(=O)(=O)COC(=O)c1cccc(SC)c1 | C | 1495.8 |
| CSc1cccc(C(=O)O[CH-]S(C)(=O)=O)c1 | C | 1498.3 |